**Computed bond strengths (isolated molecules, 298.15 K, from a machine-learned potential, ±2 kJ/mol)**

CC1C(=O)NC1c1ccncc1

| bond | radicals formed | bond dissociation enthalpy (kJ/mol) |
| --- | --- | --- |
| C-C | [CH3] + O=C1[CH]C(c2ccncc2)N1 | 384.4 |
| C-C | CC1[CH]NC1=O + [c]1ccncc1 | 427.6 |
| C-H | [CH2]C1C(=O)NC1c1ccncc1 + [H] | 423.8 |
| C-H | C[C]1C(=O)NC1c1ccncc1 + [H] | 404.4 |
| N-H | CC1C(=O)[N]C1c1ccncc1 + [H] | 456.6 |
| C-H | CC1[C](c2ccncc2)NC1=O + [H] | 358.5 |
| C-H | CC1C(=O)NC1c1[c]cncc1 + [H] | 474.0 |
| C-H | CC1C(=O)NC1c1c[c]ncc1 + [H] | 450.0 |

C#CCNC(=O)C(N)N(C)C

| bond | radicals formed | bond dissociation enthalpy (kJ/mol) |
| --- | --- | --- |
| C-C | [C]#C + [CH2]NC(=O)C(N)N(C)C | 484.1 |
| C-N | C#C[CH2] + CN(C)C(N)C([NH])=O | 357.9 |
| C-N | C#CC[NH] + CN(C)C(N)[C]=O | 419.6 |
| C-C | C#CCN[C]=O + CN(C)[CH]N | 350.2 |
| C-N | C#CCNC(=O)[CH]N(C)C + [NH2] | 331.6 |
| C-N | C#CCNC(=O)[CH]N + C[N]C | 288.4 |
| C-N | C#CCNC(=O)C(N)[N]C + [CH3] | 335.7 |
| C-H | [C]#CCNC(=O)C(N)N(C)C + [H] | 557.8 |
| C-H | C#C[CH]NC(=O)C(N)N(C)C + [H] | 342.6 |
| N-H | C#CC[N]C(=O)C(N)N(C)C + [H] | 468.0 |
| C-H | C#CCNC(=O)[C](N)N(C)C + [H] | 349.3 |
| N-H | C#CCNC(=O)C([NH])N(C)C + [H] | 421.7 |
| C-H | C#CCNC(=O)C(N)N([CH2])C + [H] | 392.7 |

C[Si](C)(C)c1ccccn1

| bond | radicals formed | bond dissociation enthalpy (kJ/mol) |
| --- | --- | --- |
| C-Si | [CH3] + C[Si](C)c1ccccn1 | 387.5 |
| C-Si | C[Si](C)C + [c]1ccccn1 | 402.5 |
| C-H | [CH2][Si](C)(C)c1ccccn1 + [H] | 420.8 |
| C-H | C[Si](C)(C)c1[c]cccn1 + [H] | 464.2 |
| C-H | C[Si](C)(C)c1c[c]ccn1 + [H] | 460.6 |
| C-H | C[Si](C)(C)c1cc[c]cn1 + [H] | 467.3 |
| C-H | C[Si](C)(C)c1ccc[c]n1 + [H] | 441.8 |

C#CC(CCC=C)C[N+](=O)[O-]

| bond | radicals formed | bond dissociation enthalpy (kJ/mol) |
| --- | --- | --- |
| C-C | [C]#C + C=CCC[CH]C[N+](=O)[O-] | 516.2 |
| C-C | C#C[CH]C[N+](=O)[O-] + [CH2]CC=C | 336.5 |
| C-C | C#CC([CH2])C[N+](=O)[O-] + [CH2]C=C | 322.7 |
| C-C | C#CC(C[CH2])C[N+](=O)[O-] + [CH]=C | 423.3 |
| C-C | C#C[CH]CCC=C + [CH2][N+](=O)[O-] | 331.3 |
| C-H | [C]#CC(CCC=C)C[N+](=O)[O-] + [H] | 558.9 |
| C-H | C#C[C](CCC=C)C[N+](=O)[O-] + [H] | 369.5 |
| C-H | C#CC([CH]CC=C)C[N+](=O)[O-] + [H] | 421.9 |
| C-H | C#CC(C[CH]C=C)C[N+](=O)[O-] + [H] | 363.6 |
| C-H | C#CC(CC[C]=C)C[N+](=O)[O-] + [H] | 452.6 |
| C-H | [CH]=CCCC(C#C)C[N+](=O)[O-] + [H] | 467.5 |
| C-H | C#CC([CH][N+](=O)[O-])CCC=C + [H] | 407.7 |
| C-N | C#CC([CH2])CCC=C + O=[N+][O-] | 260.4 |

[N-]=[N+]=NC=CCCO

| bond | radicals formed | bond dissociation enthalpy (kJ/mol) |
| --- | --- | --- |
| C-N | [N]=[N+]=[N-] + [CH]=CCCO | 360.9 |
| C-C | [CH]=CN=[N+]=[N-] + [CH2]CO | 433.5 |
| C-C | [CH2]C=CN=[N+]=[N-] + [CH2]O | 291.5 |
| C-O | [CH2]CC=CN=[N+]=[N-] + [OH] | 399.0 |
| C-H | [N-]=[N+]=N[C]=CCCO + [H] | 454.1 |
| C-H | [N-]=[N+]=NC=[C]CCO + [H] | 464.4 |
| C-H | [N-]=[N+]=NC=C[CH]CO + [H] | 353.3 |
| C-H | [N-]=[N+]=NC=CC[CH]O + [H] | 398.0 |
| O-H | [N-]=[N+]=NC=CCC[O] + [H] | 441.1 |

NCc1ccc2c(N)c[nH]c2c1

| bond | radicals formed | bond dissociation enthalpy (kJ/mol) |
| --- | --- | --- |
| C-N | [NH2] + [CH2]c1ccc2c(N)c[nH]c2c1 | 302.0 |
| C-C | [CH2]N + Nc1c[nH]c2c[c]ccc12 | 399.0 |
| C-N | NCc1ccc2[c]c[nH]c2c1 + [NH2] | 444.8 |
| N-H | [NH]Cc1ccc2c(N)c[nH]c2c1 + [H] | 419.9 |
| C-H | N[CH]c1ccc2c(N)c[nH]c2c1 + [H] | 335.0 |
| C-H | NCc1[c]cc2c(N)c[nH]c2c1 + [H] | 472.2 |
| C-H | NCc1c[c]c2c(N)c[nH]c2c1 + [H] | 471.6 |
| N-H | [NH]c1c[nH]c2cc(CN)ccc12 + [H] | 345.8 |
| C-H | NCc1ccc2c(N)[c][nH]c2c1 + [H] | 461.0 |
| N-H | NCc1ccc2c(c1)[N]C=C2N + [H] | 334.7 |
| C-H | NCc1[c]c2[nH]cc(N)c2cc1 + [H] | 474.2 |

COC(=O)c1ncccc1O

| bond | radicals formed | bond dissociation enthalpy (kJ/mol) |
| --- | --- | --- |
| C-O | [CH3] + [O]C(=O)c1ncccc1O | 377.5 |
| C-O | C[O] + O=[C]c1ncccc1O | 428.8 |
| C-C | CO[C]=O + Oc1[c]nccc1 | 440.4 |
| C-O | COC(=O)c1[c]cccn1 + [OH] | 499.3 |
| C-H | [CH2]OC(=O)c1ncccc1O + [H] | 416.6 |
| C-H | COC(=O)c1n[c]ccc1O + [H] | 452.5 |
| C-H | COC(=O)c1nc[c]cc1O + [H] | 472.0 |
| C-H | COC(=O)c1ncc[c]c1O + [H] | 479.9 |
| O-H | COC(=O)c1ncccc1[O] + [H] | 415.8 |

C(=Cc1ccco1)C=NOc1ccccc1

| bond | radicals formed | bond dissociation enthalpy (kJ/mol) |
| --- | --- | --- |
| C-C | [CH]=CC=NOc1ccccc1 + [c]1ccco1 | 539.3 |
| C-C | [CH]=Cc1ccco1 + [CH]=NOc1ccccc1 | 483.6 |
| N-O | [N]=CC=Cc1ccco1 + [O]c1ccccc1 | 148.9 |
| C-O | [O]N=CC=Cc1ccco1 + [c]1ccccc1 | 334.5 |
| C-H | [C](=Cc1ccco1)C=NOc1ccccc1 + [H] | 443.2 |
| C-H | [C](=CC=NOc1ccccc1)c1ccco1 + [H] | 447.8 |
| C-H | [c]1ccoc1C=CC=NOc1ccccc1 + [H] | 502.3 |
| C-H | [c]1coc(C=CC=NOc2ccccc2)c1 + [H] | 502.4 |
| C-H | [c]1ccc(C=CC=NOc2ccccc2)o1 + [H] | 501.5 |
| C-H | [C](C=Cc1ccco1)=NOc1ccccc1 + [H] | 414.6 |
| C-H | [c]1ccccc1ON=CC=Cc1ccco1 + [H] | 477.7 |
| C-H | [c]1cccc(ON=CC=Cc2ccco2)c1 + [H] | 471.3 |
| C-H | [c]1ccc(ON=CC=Cc2ccco2)cc1 + [H] | 475.0 |